**Electron affinities of radicals, calculated (isolated molecules, 298.15 K, ±2 kJ/mol)**

radical: anion; electron affinity (kJ/mol)
- NC(=O)[C](C(=O)O)C(=O)O: NC(=O)[C-](C(=O)O)C(=O)O; 389
- NC(=O)C(C([O])=O)C(=O)O: NC(=O)C(C(=O)[O-])C(=O)O; 454